## Conformers, calculated (gas phase, atoms numbered as in the SMILES, hydrogens last, from a machine-learned potential, ±0.004 eV)

### CC(=O)c1cccc(S(C)(=O)=O)c1

conformer	shape	ΔE (eV)
1	C1-C2-C4-C5 177°; C7-C8-S9-C10 90°	0.000
2	C1-C2-C4-C5 -177°; C7-C8-S9-C10 -84°	0.001
3	C1-C2-C4-C5 3°; C7-C8-S9-C10 99°	0.032

### CC(C)(C)c1cccc(CN)c1

conformer	shape	ΔE (eV)
1	C1-C2-C5-C6 -2°; C8-C9-C10-N11 142°; C9-C10-N11-H27 -66°	0.000
2	C1-C2-C5-C6 -120°; C8-C9-C10-N11 88°; C9-C10-N11-H27 58°	0.001
3	C1-C2-C5-C6 -1°; C8-C9-C10-N11 -44°; C9-C10-N11-H27 -65°	0.006